A distorted molecule: calculated positions (Å) and forces (kJ/mol/Å, ±0.9); atoms in the order of the SMILES, hydrogens last

# C[S@](=O)/C=[O+]/[O-]

Energy above the relaxed shape: 515.2 kJ/mol

atom x y z Fx Fy Fz
C1 0.298 -0.684 1.334 1127.2 233.9 112.6
S2 0.894 -0.490 -0.186 228.7 293.4 -755.9
O3 1.920 0.808 -0.581 -296.7 -351.4 237.3
C4 -0.634 0.314 -0.946 1258.4 914.2 1573.3
O5 -1.217 -0.107 -1.716 -1035.9 -1157.3 -1513.3
O6 -2.367 0.392 -2.180 -164.7 129.7 -95.8
H7 0.245 0.224 1.683 -100.4 483.3 237.7
H8 -0.422 -1.209 1.537 -701.7 -598.7 165.5
H9 1.460 -0.958 1.824 -336.1 -4.7 -59.3
H10 -0.838 1.342 -0.679 21.1 57.7 97.8

Bond to hydrogen, length, relaxed length, force on H away from its neighbour:
C1–H7 0.974 1.088 541.1
C1–H8 0.914 1.088 933.5
C1–H9 1.291 1.088 -324.1
C4–H10 1.082 1.086 75.0